Calculated dissociation curves (gas phase, molecules kept rigid in the shapes that they have in contact, zero with the same shapes far apart, from a machine-learned potential, ±0.4 kJ/mol)

C#CC(=O)CF and C1CCOC1 (tetrahydrofuran), C···O:

| distance (Å) | interaction energy (kJ/mol) |
| --- | --- |
| 2.46 | -14.9 |
| 2.66 | -26.8 |
| 2.86 | -29.6 |
| 3.06 | -28.0 |
| 3.26 | -24.7 |
| 3.56 | -19.3 |
| 3.86 | -14.6 |
| 4.36 | -9.1 |
| 4.86 | -5.9 |
| 5.86 | -2.7 |
| 6.86 | -1.5 |
| 8.86 | -0.6 |

CCl (chloromethane) and CC(C)(C)C (neopentane), Cl···C:

| distance (Å) | interaction energy (kJ/mol) |
| --- | --- |
| 3.72 | -3.2 |
| 3.92 | -6.2 |
| 4.12 | -6.9 |
| 4.32 | -6.5 |
| 4.52 | -5.7 |
| 4.82 | -4.4 |
| 5.12 | -3.2 |
| 5.62 | -1.9 |
| 6.12 | -1.2 |
| 7.12 | -0.5 |
| 8.12 | -0.2 |
| 10.12 | -0.1 |

BrBr (bromine) and O=S=O (sulfur dioxide), Br···O:

| distance (Å) | interaction energy (kJ/mol) |
| --- | --- |
| 2.54 | -2.4 |
| 2.74 | -8.8 |
| 2.94 | -10.2 |
| 3.14 | -9.5 |
| 3.34 | -8.1 |
| 3.64 | -6.0 |
| 3.94 | -4.3 |
| 4.44 | -2.5 |
| 4.94 | -1.6 |
| 5.94 | -0.5 |
| 6.94 | -0.2 |
| 8.94 | -0.1 |

[SiH3][C@@H]1CSCS1 and CSC (dimethyl sulfide), S···S:

| distance (Å) | interaction energy (kJ/mol) |
| --- | --- |
| 3.36 | -13.5 |
| 3.56 | -18.7 |
| 3.76 | -20.0 |
| 3.96 | -19.2 |
| 4.16 | -17.4 |
| 4.46 | -14.0 |
| 4.76 | -10.8 |
| 5.26 | -6.7 |
| 5.76 | -4.2 |
| 6.76 | -1.7 |
| 7.76 | -0.8 |
| 9.76 | -0.3 |

CO[SiH2]C(N)=O and CCl (chloromethane), H···Cl:

| distance (Å) | interaction energy (kJ/mol) |
| --- | --- |
| 2.08 | -9.6 |
| 2.28 | -21.9 |
| 2.48 | -24.6 |
| 2.68 | -23.1 |
| 2.88 | -20.2 |
| 3.18 | -15.6 |
| 3.48 | -11.7 |
| 3.98 | -7.4 |
| 4.48 | -4.8 |
| 5.48 | -2.3 |
| 6.48 | -1.3 |
| 8.48 | -0.6 |

c1cc[nH]c1 (pyrrole) and Fc1ccccc1 (fluorobenzene), N···C:

| distance (Å) | interaction energy (kJ/mol) |
| --- | --- |
| 2.99 | -9.4 |
| 3.19 | -17.6 |
| 3.39 | -19.4 |
| 3.59 | -18.4 |
| 3.79 | -16.2 |
| 4.09 | -12.7 |
| 4.39 | -9.6 |
| 4.89 | -6.0 |
| 5.39 | -3.8 |
| 6.39 | -1.6 |
| 7.39 | -0.8 |
| 9.39 | -0.3 |